Bond dissociation enthalpies of NCc1cc2cccc(CO)c2[nH]1 (calculated, gas phase, 298.15 K, machine-learned potential, ±2 kJ/mol):

{"bond": "C-H", "radicals_formed": "NCc1[c]c2cccc(CO)c2[nH]1 + [H]", "bond_dissociation_enthalpy_kj_per_mol": 501.1}
{"bond": "C-H", "radicals_formed": "NCc1cc2cc[c]c(CO)c2[nH]1 + [H]", "bond_dissociation_enthalpy_kj_per_mol": 472.9}
{"bond": "C-H", "radicals_formed": "NCc1cc2[c]ccc(CO)c2[nH]1 + [H]", "bond_dissociation_enthalpy_kj_per_mol": 472.7}
{"bond": "C-H", "radicals_formed": "NCc1cc2c[c]cc(CO)c2[nH]1 + [H]", "bond_dissociation_enthalpy_kj_per_mol": 472.6}
{"bond": "O-H", "radicals_formed": "NCc1cc2cccc(C[O])c2[nH]1 + [H]", "bond_dissociation_enthalpy_kj_per_mol": 439.7}
{"bond": "C-C", "radicals_formed": "[CH2]N + OCc1cccc2c[c][nH]c12", "bond_dissociation_enthalpy_kj_per_mol": 434.6}
{"bond": "C-C", "radicals_formed": "NCc1cc2ccc[c]c2[nH]1 + [CH2]O", "bond_dissociation_enthalpy_kj_per_mol": 427.1}
{"bond": "N-H", "radicals_formed": "[NH]Cc1cc2cccc(CO)c2[nH]1 + [H]", "bond_dissociation_enthalpy_kj_per_mol": 420.0}
{"bond": "N-H", "radicals_formed": "NCC1=Cc2cccc(CO)c2[N]1 + [H]", "bond_dissociation_enthalpy_kj_per_mol": 394.2}
{"bond": "C-H", "radicals_formed": "NCc1cc2cccc([CH]O)c2[nH]1 + [H]", "bond_dissociation_enthalpy_kj_per_mol": 348.7}
{"bond": "C-O", "radicals_formed": "[CH2]c1cccc2cc(CN)[nH]c12 + [OH]", "bond_dissociation_enthalpy_kj_per_mol": 343.3}
{"bond": "C-H", "radicals_formed": "N[CH]c1cc2cccc(CO)c2[nH]1 + [H]", "bond_dissociation_enthalpy_kj_per_mol": 339.6}
{"bond": "C-N", "radicals_formed": "[NH2] + [CH2]c1cc2cccc(CO)c2[nH]1", "bond_dissociation_enthalpy_kj_per_mol": 298.2}